## Geometry and vibrations, calculated (isolated molecules, Å, at the energy minimum)

### C[C@H]1CC[C@H](CN(C)C)[C@@H](C(C)(C)C)S1, C13H27NS

42
C[C@H]1CC[C@H](CN(C)C)[C@@H](C(C)(C)C)S1 C13H27NS
C 0.1668 -3.3797 -2.3052
C 0.2343 -2.1547 -1.4089
C 0.9083 -0.9660 -2.1045
C 0.3828 0.3937 -1.6479
C 0.1458 0.4835 -0.1428
C 1.4253 0.2490 0.6600
N 2.5469 1.0741 0.2413
C 3.7515 0.6516 0.9322
C 2.2999 2.4809 0.4998
C -0.9688 -0.4687 0.3728
C -2.2297 0.2631 0.8909
C -2.8574 1.1460 -0.1867
C -1.8357 1.1227 2.0950
C -3.2661 -0.7563 1.3670
S -1.4409 -1.7316 -0.8646
H -0.2434 -4.2381 -1.7762
H 1.1667 -3.6333 -2.6591
H -0.4579 -3.1790 -3.1761
H 0.7868 -2.4162 -0.5035
H 1.9858 -1.0245 -1.9312
H 0.7541 -1.0571 -3.1819
H -0.5614 0.6013 -2.1523
H 1.0924 1.1671 -1.9426
H -0.1882 1.5008 0.0621
H 1.2022 0.4042 1.7321
H 1.7312 -0.7942 0.5544
H 3.9555 -0.3945 0.7087
H 3.6669 0.7610 2.0254
H 4.5971 1.2484 0.5940
H 2.0777 2.6747 1.5620
H 1.4638 2.8392 -0.0972
H 3.1812 3.0578 0.2243
H -0.5716 -1.0339 1.2233
H -2.1750 1.9287 -0.5193
H -3.1475 0.5560 -1.0556
H -3.7493 1.6324 0.2107
H -2.7180 1.6259 2.4924
H -1.1062 1.8904 1.8377
H -1.4135 0.5053 2.8898
H -2.8290 -1.4461 2.0910
H -4.0983 -0.2398 1.8473
H -3.6650 -1.3439 0.5413

Harmonic vibrations (cm^-1): 39, 57, 73, 79, 104, 144, 158, 194, 218, 234, 248, 253, 257, 265, 267, 275, 296, 315, 324, 364, 371, 390, 400, 413, 431, 446, 456, 498, 591, 638, 674, 758, 787, 825, 846, 881, 913, 937, 950, 952, 963, 982, 995, 1015, 1026, 1045, 1064, 1067, 1071, 1100, 1119, 1126, 1139, 1160, 1178, 1193, 1215, 1217, 1257, 1260, 1281, 1288, 1294, 1309, 1313, 1325, 1339, 1356, 1378, 1388, 1397, 1404, 1406, 1411, 1420, 1432, 1442, 1469, 1476, 1485, 1489, 1490, 1492, 1494, 1496, 1499, 1505, 1506, 1509, 1510, 1514, 1518, 1523, 2896, 2930, 2937, 2999, 3025, 3025, 3027, 3029, 3032, 3033, 3049, 3057, 3069, 3073, 3075, 3083, 3098, 3098, 3101, 3104, 3107, 3109, 3114, 3117, 3122, 3123, 3127
Zero-point energy: 1012 kJ/mol
Entropy at 298.15 K (vibrations below 60 cm^-1 counted as 60): 557.0 J/(mol K)
Rotational constants (GHz): 0.596, 0.447, 0.300

### C[C@H]1CC[C@@H](CN(C)C)[C@H](C(C)(C)C)S1, C13H27NS

42
C[C@H]1CC[C@@H](CN(C)C)[C@H](C(C)(C)C)S1 C13H27NS
C -1.7267 3.3246 -1.6502
C -1.5823 1.9371 -1.0471
C -1.3159 0.8808 -2.1043
C -1.1842 -0.5113 -1.5013
C -0.0081 -0.6737 -0.5338
C 1.3216 -0.5747 -1.2861
N 2.4466 -1.0630 -0.5003
C 3.6972 -0.5350 -1.0156
C 2.4953 -2.5136 -0.4839
C 0.0158 0.2891 0.6686
C -0.7938 -0.1100 1.9329
C -0.4780 -1.5644 2.2983
C -2.3039 0.0554 1.7853
C -0.3231 0.7703 3.0929
S -0.2171 2.0243 0.1491
H -2.5468 3.3314 -2.3691
H -0.8120 3.6108 -2.1699
H -1.9328 4.0720 -0.8853
H -2.4987 1.6793 -0.5123
H -2.1441 0.8880 -2.8190
H -0.4130 1.1524 -2.6573
H -1.0648 -1.2454 -2.3017
H -2.1181 -0.7598 -0.9939
H -0.0745 -1.6852 -0.1326
H 1.2451 -1.1212 -2.2421
H 1.5131 0.4720 -1.5251
H 4.5249 -0.8983 -0.4081
H 3.8808 -0.8347 -2.0596
H 3.6830 0.5524 -0.9667
H 3.3254 -2.8434 0.1388
H 1.5785 -2.9234 -0.0649
H 2.6305 -2.9332 -1.4937
H 1.0598 0.2944 0.9969
H 0.5985 -1.7474 2.2767
H -0.9611 -2.2732 1.6257
H -0.8363 -1.7751 3.3068
H -2.5618 1.0943 1.5804
H -2.7091 -0.5712 0.9918
H -2.7951 -0.2326 2.7164
H -0.8640 0.5114 4.0040
H -0.4933 1.8245 2.8801
H 0.7425 0.6250 3.2790

Harmonic vibrations (cm^-1): 33, 45, 64, 76, 102, 157, 191, 206, 232, 237, 239, 248, 257, 264, 282, 285, 313, 326, 333, 354, 386, 398, 408, 415, 436, 458, 474, 495, 557, 626, 656, 737, 788, 838, 869, 890, 919, 939, 946, 947, 954, 961, 986, 1018, 1037, 1044, 1058, 1066, 1072, 1083, 1117, 1121, 1138, 1151, 1183, 1185, 1218, 1223, 1230, 1261, 1274, 1288, 1301, 1309, 1320, 1326, 1348, 1371, 1376, 1392, 1396, 1398, 1400, 1411, 1417, 1425, 1443, 1468, 1482, 1486, 1490, 1494, 1496, 1497, 1498, 1499, 1505, 1508, 1509, 1514, 1516, 1518, 1528, 2916, 2934, 2940, 3016, 3020, 3026, 3030, 3032, 3032, 3036, 3043, 3063, 3070, 3074, 3079, 3081, 3086, 3095, 3099, 3103, 3104, 3109, 3118, 3120, 3123, 3123, 3126
Zero-point energy: 1013 kJ/mol
Entropy at 298.15 K (vibrations below 60 cm^-1 counted as 60): 553.6 J/(mol K)
Rotational constants (GHz): 0.611, 0.440, 0.333

### C[C@H]1CC[C@@H](CN(C)C)[C@@H](C(C)(C)C)S1, C13H27NS

42
C[C@H]1CC[C@@H](CN(C)C)[C@@H](C(C)(C)C)S1 C13H27NS
C -0.7408 -0.0817 -4.0288
C -0.0134 -0.4902 -2.7590
C 0.9563 0.5809 -2.2848
C 1.7035 0.1880 -1.0172
C 0.7999 -0.0511 0.1990
C 0.0963 1.2279 0.6545
N 0.9693 2.3943 0.6780
C 0.1806 3.5893 0.9127
C 1.9851 2.2682 1.7065
C -0.1589 -1.2210 -0.0980
C -0.9808 -1.8246 1.0746
C -1.3675 -3.2563 0.6900
C -2.2668 -1.0558 1.3882
C -0.1160 -1.8935 2.3338
S -1.2683 -0.8374 -1.4955
H -0.0217 0.0944 -4.8292
H -1.4374 -0.8533 -4.3539
H -1.3007 0.8392 -3.8641
H 0.5354 -1.4204 -2.9342
H 1.6804 0.7653 -3.0840
H 0.4108 1.5142 -2.1265
H 2.2651 -0.7320 -1.2096
H 2.4267 0.9657 -0.7770
H 1.4516 -0.3937 1.0071
H -0.7301 1.4412 -0.0247
H -0.3402 1.0700 1.6543
H -0.5590 3.7024 0.1215
H -0.3484 3.5586 1.8792
H 0.8299 4.4638 0.9076
H 1.5442 2.1407 2.7092
H 2.6058 3.1628 1.7171
H 2.6276 1.4129 1.5059
H 0.4839 -2.0353 -0.4515
H -1.9742 -3.7055 1.4775
H -1.9394 -3.2736 -0.2368
H -0.4773 -3.8731 0.5552
H -2.7723 -1.5344 2.2285
H -2.0783 -0.0191 1.6569
H -2.9516 -1.0649 0.5405
H -0.6443 -2.4543 3.1060
H 0.8286 -2.4042 2.1371
H 0.1061 -0.9044 2.7341

Harmonic vibrations (cm^-1): 50, 70, 77, 99, 123, 139, 164, 209, 213, 232, 246, 256, 266, 273, 283, 286, 299, 322, 332, 359, 383, 392, 406, 418, 425, 449, 462, 508, 598, 622, 676, 740, 784, 821, 860, 886, 909, 940, 945, 953, 962, 978, 999, 1024, 1032, 1048, 1066, 1068, 1074, 1087, 1116, 1122, 1126, 1162, 1175, 1188, 1204, 1212, 1248, 1262, 1280, 1282, 1288, 1308, 1316, 1333, 1345, 1355, 1378, 1393, 1397, 1400, 1405, 1412, 1427, 1432, 1442, 1469, 1478, 1485, 1487, 1491, 1493, 1494, 1498, 1500, 1505, 1507, 1509, 1513, 1517, 1521, 1525, 2926, 2930, 2936, 2997, 3014, 3019, 3020, 3024, 3026, 3033, 3037, 3039, 3071, 3072, 3079, 3080, 3096, 3100, 3101, 3105, 3109, 3110, 3118, 3118, 3120, 3125, 3137
Zero-point energy: 1013 kJ/mol
Entropy at 298.15 K (vibrations below 60 cm^-1 counted as 60): 549.6 J/(mol K)
Rotational constants (GHz): 0.566, 0.474, 0.317

### C[C@H]1CC[C@H](CN)[C@@H](S(=O)(=O)Nc2cccc(C(F)(F)F)n2)CC1, C15H22F3N3O2S

46
C[C@H]1CC[C@H](CN)[C@@H](S(=O)(=O)Nc2cccc(C(F)(F)F)n2)CC1 C15H22F3N3O2S
C 2.5789 -0.7651 -4.6963
C 2.2106 -1.2620 -3.3034
C 2.9514 -0.4324 -2.2559
C 2.5770 -0.6812 -0.7952
C 1.1757 -0.1479 -0.4413
C 1.1553 0.5429 0.9253
N 1.1400 -0.4206 2.0292
C 0.1306 -1.2635 -0.5886
S -1.5382 -0.6159 -0.4089
O -2.4902 -1.5632 -0.8990
O -1.6079 0.7258 -0.9140
N -1.6312 -0.5933 1.2553
C -2.3437 0.4188 1.8973
C -3.5987 0.8420 1.4372
C -4.2460 1.8335 2.1431
C -3.6515 2.3684 3.2882
C -2.4183 1.8667 3.6503
C -1.6812 2.3759 4.8637
F -1.4524 1.3992 5.7443
F -0.4941 2.8920 4.5297
F -2.3693 3.3319 5.4944
N -1.7574 0.9219 2.9770
C 0.2288 -2.0632 -1.8964
C 0.6901 -1.2889 -3.1322
H 2.1415 -1.3976 -5.4682
H 2.2099 0.2511 -4.8463
H 3.6597 -0.7525 -4.8390
H 2.5540 -2.2992 -3.2092
H 4.0225 -0.6053 -2.3860
H 2.7849 0.6290 -2.4691
H 3.3092 -0.1646 -0.1703
H 2.6653 -1.7447 -0.5548
H 0.9263 0.6316 -1.1640
H 0.2596 1.1566 1.0164
H 2.0089 1.2261 0.9655
H 2.0055 -0.9431 2.0704
H 1.0336 0.0643 2.9116
H 0.2166 -1.9632 0.2458
H -0.7172 -0.7677 1.6953
H -4.0351 0.3910 0.5586
H -5.2125 2.1876 1.8156
H -4.1292 3.1398 3.8697
H 0.9251 -2.8858 -1.7222
H -0.7409 -2.5232 -2.0786
H 0.2852 -0.2728 -3.1328
H 0.2687 -1.7790 -4.0121

Harmonic vibrations (cm^-1): 15, 21, 31, 36, 63, 87, 96, 129, 136, 158, 169, 180, 203, 216, 227, 239, 258, 275, 284, 301, 328, 336, 338, 356, 364, 391, 415, 435, 443, 456, 484, 496, 524, 539, 546, 590, 590, 614, 642, 672, 698, 733, 745, 759, 775, 798, 818, 829, 856, 884, 910, 914, 921, 938, 948, 958, 972, 976, 998, 1008, 1010, 1035, 1066, 1088, 1101, 1106, 1114, 1121, 1145, 1147, 1174, 1179, 1188, 1194, 1196, 1209, 1224, 1230, 1256, 1290, 1296, 1302, 1310, 1322, 1330, 1332, 1346, 1358, 1364, 1384, 1388, 1396, 1400, 1406, 1411, 1417, 1428, 1436, 1488, 1492, 1500, 1505, 1506, 1508, 1509, 1538, 1546, 1633, 1650, 1657, 2993, 3008, 3013, 3019, 3027, 3030, 3044, 3056, 3059, 3062, 3068, 3076, 3098, 3102, 3108, 3111, 3202, 3218, 3225, 3237, 3497, 3584
Zero-point energy: 988 kJ/mol
Entropy at 298.15 K (vibrations below 60 cm^-1 counted as 60): 652.4 J/(mol K)
Rotational constants (GHz): 0.474, 0.112, 0.098

### C[C@H]1CC[C@H](CN)[C@H]1N(C)C, C9H20N2

31
C[C@H]1CC[C@H](CN)[C@H]1N(C)C C9H20N2
C 0.2584 -2.5226 0.2740
C -0.4355 -1.5128 -0.6339
C -1.8857 -1.2902 -0.2061
C -1.7618 -0.4002 1.0320
C -0.5607 0.5217 0.7301
C -1.0222 1.9511 0.4745
N -1.5501 2.5395 1.7043
C 0.1463 -0.0917 -0.5045
N 1.6047 -0.0709 -0.4342
C 2.1734 -0.5901 -1.6675
C 2.1332 1.2633 -0.2118
H -0.2544 -3.4837 0.2177
H 1.3002 -2.6699 -0.0010
H 0.2483 -2.1940 1.3127
H -0.3835 -1.8628 -1.6665
H -2.4250 -0.7610 -0.9955
H -2.4146 -2.2238 -0.0145
H -1.5706 -1.0084 1.9151
H -2.6578 0.1825 1.2370
H 0.1371 0.5244 1.5718
H -0.2095 2.5337 0.0293
H -1.8316 1.9265 -0.2600
H -1.8937 3.4745 1.5323
H -0.8095 2.6248 2.3890
H -0.1823 0.4806 -1.3954
H 1.8703 0.0067 -2.5432
H 1.8609 -1.6177 -1.8331
H 3.2600 -0.5698 -1.6007
H 1.8498 1.9666 -1.0119
H 1.7855 1.6625 0.7377
H 3.2202 1.2112 -0.1776

Harmonic vibrations (cm^-1): 76, 106, 112, 174, 187, 213, 232, 248, 269, 287, 306, 343, 354, 370, 398, 434, 529, 543, 622, 679, 808, 829, 860, 892, 918, 936, 945, 986, 996, 1036, 1057, 1068, 1077, 1094, 1105, 1106, 1125, 1146, 1170, 1191, 1212, 1242, 1257, 1275, 1302, 1313, 1323, 1329, 1338, 1348, 1373, 1383, 1393, 1420, 1425, 1441, 1472, 1490, 1495, 1497, 1505, 1506, 1509, 1514, 1524, 1529, 1658, 2861, 2928, 2935, 3007, 3031, 3032, 3041, 3054, 3054, 3066, 3082, 3084, 3091, 3111, 3116, 3130, 3132, 3138, 3498, 3586
Zero-point energy: 759 kJ/mol
Entropy at 298.15 K (vibrations below 60 cm^-1 counted as 60): 444.9 J/(mol K)
Rotational constants (GHz): 1.327, 0.957, 0.630

### C[C@H]1CC[C@@H](CN)[C@H]1N(C)C, C9H20N2

31
C[C@H]1CC[C@@H](CN)[C@H]1N(C)C C9H20N2
C 0.9188 -1.0429 1.7612
C 0.7069 -1.4030 0.2933
C -0.5369 -2.2728 0.0992
C -1.7081 -1.2756 0.1089
C -1.1306 0.0791 -0.3775
C -1.4138 1.1972 0.6188
N -2.8453 1.5106 0.5850
C 0.3678 -0.2218 -0.6281
N 1.2431 0.9388 -0.5322
C 2.6395 0.5524 -0.6615
C 0.9346 1.8767 -1.6029
H -0.0183 -0.7729 2.2454
H 1.6009 -0.2031 1.8817
H 1.3268 -1.9008 2.2962
H 1.5949 -1.9189 -0.0752
H -0.4831 -2.7772 -0.8668
H -0.6340 -3.0409 0.8665
H -2.0920 -1.1652 1.1258
H -2.5378 -1.6210 -0.5054
H -1.6085 0.3743 -1.3129
H -1.0596 0.9058 1.6121
H -0.8691 2.0987 0.3486
H -3.3851 0.7058 0.8778
H -3.0568 2.2481 1.2438
H 0.4367 -0.6299 -1.6559
H 3.2583 1.4482 -0.6514
H 2.9454 -0.0813 0.1663
H 2.8331 0.0121 -1.6025
H 1.1144 1.4317 -2.5948
H 1.5634 2.7602 -1.5044
H -0.1057 2.1876 -1.5589

Harmonic vibrations (cm^-1): 81, 108, 123, 167, 186, 196, 228, 244, 263, 280, 302, 326, 356, 382, 406, 435, 522, 537, 636, 749, 783, 816, 850, 859, 899, 934, 956, 985, 1010, 1041, 1058, 1068, 1076, 1092, 1103, 1108, 1125, 1163, 1193, 1207, 1218, 1235, 1255, 1266, 1299, 1310, 1323, 1334, 1350, 1360, 1367, 1391, 1393, 1422, 1431, 1442, 1473, 1491, 1495, 1500, 1502, 1507, 1510, 1515, 1522, 1534, 1659, 2865, 2932, 2939, 3016, 3033, 3042, 3044, 3058, 3060, 3083, 3085, 3091, 3103, 3111, 3116, 3127, 3139, 3141, 3498, 3582
Zero-point energy: 760 kJ/mol
Entropy at 298.15 K (vibrations below 60 cm^-1 counted as 60): 444.8 J/(mol K)
Rotational constants (GHz): 1.269, 0.990, 0.695